Conformers of O=C(O)c1cccc(CCC(F)(F)F)c1 (computed, gas phase, atoms numbered as in the SMILES, hydrogens last, ±0.4 kJ/mol):

conformer	shape	energy above the lowest (kJ/mol)
1	O1-C2-O3-H16 0°; O1-C2-C4-C5 -180°; C7-C8-C9-C10 92°; C8-C9-C10-C11 -179°; C9-C10-C11-F12 60°	0.0
2	O1-C2-O3-H16 0°; O1-C2-C4-C5 1°; C7-C8-C9-C10 90°; C8-C9-C10-C11 -179°; C9-C10-C11-F12 -60°	0.3
3	O1-C2-O3-H16 0°; O1-C2-C4-C5 -180°; C7-C8-C9-C10 106°; C8-C9-C10-C11 -71°; C9-C10-C11-F12 -174°	3.8
4	O1-C2-O3-H16 0°; O1-C2-C4-C5 -1°; C7-C8-C9-C10 -106°; C8-C9-C10-C11 71°; C9-C10-C11-F12 54°	4.6
5	O1-C2-O3-H16 -173°; O1-C2-C4-C5 -159°; C7-C8-C9-C10 94°; C8-C9-C10-C11 -179°; C9-C10-C11-F12 60°	25.4